**Vibrations of C1CC[C@@]23CNCC[C@H]2CNC[C@@H]3C1, C12H22N2, computed (isolated molecules, harmonic)**

Frequencies (harmonic, cm-1): 119, 133, 170, 204, 232, 253, 307, 324, 333, 355, 370, 414, 454, 472, 477, 485, 557, 559, 586, 596, 694, 757, 790, 818, 849, 856, 881, 898, 904, 930, 953, 961, 975, 1006, 1022, 1023, 1051, 1085, 1095, 1117, 1122, 1131, 1136, 1168, 1175, 1178, 1186, 1189, 1208, 1227, 1244, 1255, 1278, 1290, 1304, 1306, 1333, 1343, 1350, 1356, 1368, 1370, 1376, 1380, 1389, 1406, 1419, 1429, 1442, 1482, 1486, 1489, 1492, 1498, 1499, 1510, 1514, 1518, 1529, 1530, 2932, 2933, 2966, 2973, 2986, 3016, 3020, 3025, 3031, 3039, 3042, 3058, 3065, 3073, 3077, 3078, 3081, 3092, 3106, 3116, 3543, 3545
Zero-point energy: 883.9 kJ/mol
Entropy at 298.15 K (vibrations below 60 cm^-1 counted as 60): 429.9 J/(mol K)
Rotational constants (GHz): 0.892, 0.748, 0.512